## Conformers of CO[C@@H]1C[C@@H]2CC[C@H](NC[C@@H](N)c3cnn[nH]3)C[C@H]2C1, computed (isolated molecules, atoms numbered as in the SMILES, hydrogens last, machine-learned potential, ±0.1 kcal/mol)

| conformer | shape | energy above the lowest (kcal/mol) |
| --- | --- | --- |
| 1 | C1-O2-C3-C4 -71°; C7-C8-N9-C10 78°; C8-N9-C10-C11 -179°; N9-C10-C11-N12 -60°; C10-C11-N12-H37 74°; C4 on C5 equatorial; N9 on C8 axial; C20 on C19 equatorial; hydrogen bond N17-H···N9 2.15 Å | 0.00 |
| 2 | C1-O2-C3-C4 -72°; C7-C8-N9-C10 58°; C8-N9-C10-C11 155°; N9-C10-C11-N12 56°; C10-C11-N12-H37 -63°; C4 on C5 equatorial; N9 on C8 axial; C20 on C19 equatorial | 0.34 |
| 3 | C1-O2-C3-C4 -72°; C7-C8-N9-C10 179°; C8-N9-C10-C11 -168°; N9-C10-C11-N12 -60°; C10-C11-N12-H37 70°; C4 on C5 equatorial; N9 on C8 axial; C20 on C19 equatorial; hydrogen bond N17-H···N9 2.17 Å | 0.39 |
| 4 | C1-O2-C3-C4 -70°; C7-C8-N9-C10 63°; C8-N9-C10-C11 52°; N9-C10-C11-N12 59°; C10-C11-N12-H37 -55°; C4 on C5 equatorial; N9 on C8 axial; C20 on C19 equatorial | 0.71 |
| 5 | C1-O2-C3-C4 67°; C7-C8-N9-C10 79°; C8-N9-C10-C11 -168°; N9-C10-C11-N12 61°; C10-C11-N12-H37 -46°; C4 on C5 equatorial; N9 on C8 axial; C20 on C19 equatorial | 1.34 |